Enthalpies of isomers (calculated, gas phase, 298.15 K):

C4H6O2 (±0.7 kJ/mol):

{"isomer": "O=C/C=C/CO", "enthalpy_above_the_lowest_of_these_kj_per_mol": 0}
{"isomer": "O=C/C=C\\CO", "enthalpy_above_the_lowest_of_these_kj_per_mol": 9}

C7H13O3PS (±0.9 kJ/mol):

{"isomer": "CP(C)C(=O)/C=C\\[C@H](O)[S@](C)=O", "enthalpy_above_the_lowest_of_these_kj_per_mol": 0}
{"isomer": "CP(C)C(=O)/C=C/[C@H](O)[S@@](C)=O", "enthalpy_above_the_lowest_of_these_kj_per_mol": 3}
{"isomer": "CP(C)C(=O)/C=C/[C@H](O)[S@](C)=O", "enthalpy_above_the_lowest_of_these_kj_per_mol": 7}
{"isomer": "CP(C)C(=O)/C=C\\[C@H](O)[S@@](C)=O", "enthalpy_above_the_lowest_of_these_kj_per_mol": 8}

C7H7NO3 (±0.9 kJ/mol):

{"isomer": "C#C[C@H]1C(=O)N[C@@H]1OC(C)=O", "enthalpy_above_the_lowest_of_these_kj_per_mol": 0}
{"isomer": "C#C[C@H]1C(=O)N[C@H]1OC(C)=O", "enthalpy_above_the_lowest_of_these_kj_per_mol": 4}

C9H16O3 (±2 kJ/mol):

{"isomer": "CC(C)(C)[C@H]1C[C@@H](CO)C(=O)O1", "enthalpy_above_the_lowest_of_these_kj_per_mol": 0}
{"isomer": "CC(C)(C)[C@H]1CO[C@H](C(=O)O)C1", "enthalpy_above_the_lowest_of_these_kj_per_mol": 16}
{"isomer": "CC(=O)O[C@H]1CO[C@H](C(C)C)C1", "enthalpy_above_the_lowest_of_these_kj_per_mol": 35}
{"isomer": "CO[C@H]1C[C@H](C(C)(C)C)OC1=O", "enthalpy_above_the_lowest_of_these_kj_per_mol": 56}
{"isomer": "COC(=O)[C@H]1C[C@H](C(C)C)CO1", "enthalpy_above_the_lowest_of_these_kj_per_mol": 67}
{"isomer": "COC[C@H]1CC[C@H](CCO)C1=O", "enthalpy_above_the_lowest_of_these_kj_per_mol": 111}

C10H15NOS (±2 kJ/mol):

{"isomer": "CC(C)CN(C=O)Cc1cccs1", "enthalpy_above_the_lowest_of_these_kj_per_mol": 0}
{"isomer": "CS[C@H](CO)Cc1ccc(N)cc1", "enthalpy_above_the_lowest_of_these_kj_per_mol": 0}
{"isomer": "Nc1ccc(CSCCCO)cc1", "enthalpy_above_the_lowest_of_these_kj_per_mol": 4}
{"isomer": "CSC[C@H](CO)c1ccc(N)cc1", "enthalpy_above_the_lowest_of_these_kj_per_mol": 7}
{"isomer": "CC(=O)CC[C@H](CN)c1cccs1", "enthalpy_above_the_lowest_of_these_kj_per_mol": 15}
{"isomer": "CC(=O)C[C@H](CN)Cc1cccs1", "enthalpy_above_the_lowest_of_these_kj_per_mol": 18}
{"isomer": "CC(C)COC(=N)Cc1cccs1", "enthalpy_above_the_lowest_of_these_kj_per_mol": 29}
{"isomer": "CC(C)CC(=N)OCc1cccs1", "enthalpy_above_the_lowest_of_these_kj_per_mol": 35}
{"isomer": "COc1ccc(C[C@H](S)CN)cc1", "enthalpy_above_the_lowest_of_these_kj_per_mol": 46}
{"isomer": "CS[C@H](CN)COc1ccccc1", "enthalpy_above_the_lowest_of_these_kj_per_mol": 56}
{"isomer": "COc1ccc(CSCCN)cc1", "enthalpy_above_the_lowest_of_these_kj_per_mol": 57}
{"isomer": "CC(C)(C)C[C@H](N=O)c1cccs1", "enthalpy_above_the_lowest_of_these_kj_per_mol": 220}

C9H8N6O6S (±1.3 kJ/mol):

{"isomer": "C=Cc1nnoc1C(=O)N[C@H](O[C@@H](O)c1nncs1)[N+](=O)[O-]", "enthalpy_above_the_lowest_of_these_kj_per_mol": 0}
{"isomer": "C=Cc1nnoc1C(=O)N[C@H](O[C@H](O)c1nncs1)[N+](=O)[O-]", "enthalpy_above_the_lowest_of_these_kj_per_mol": 6}

C9H6F3N5O (±3 kJ/mol):

{"isomer": "Oc1cc(/C=N/c2cn[nH]n2)cnc1C(F)(F)F", "enthalpy_above_the_lowest_of_these_kj_per_mol": 0}
{"isomer": "FC(F)(F)c1cnc(OCc2cnncn2)cn1", "enthalpy_above_the_lowest_of_these_kj_per_mol": 42}

C8H8N2OS (±0.9 kJ/mol):

{"isomer": "O=C(CS)/N=C/c1ccncc1", "enthalpy_above_the_lowest_of_these_kj_per_mol": 0}
{"isomer": "O=C(CS)/N=C\\c1ccncc1", "enthalpy_above_the_lowest_of_these_kj_per_mol": 12}